Acidities (calculated, isolated molecules, 298.15 K, from a machine-learned potential, ±0.5 kcal/mol)

**OC(CCc1ccccc1)CC1CC1**

ion formed: atom, deprotonation enthalpy (kcal/mol)
- [O-]C(CCc1ccccc1)CC1CC1: O, 367.6

**OC(CCc1ccccc1)CCc1ccccc1**

- [O-]C(CCc1ccccc1)CCc1ccccc1: O, 366.9

**OC(CCl)CC(F)(F)F**

- [O-]C(CCl)CC(F)(F)F: O, 356.2

**OC(CCl)CC1CC1**

- [O-]C(CCl)CC1CC1: O, 363.7

**OC(CF)CC(F)(F)F**

- [O-]C(CF)CC(F)(F)F: O, 359.5

**OC(CF)CC1CC1**

- [O-]C(CF)CC1CC1: O, 367.4

**OC(CF)CF**

- [O-]C(CF)CF: O, 363.3

**OC(CF)CS**

- OC(CF)C[S-]: S, 339.9